# Tautomers (calculated, gas phase, 298.15 K, ±0.02 eV)

{"tautomer_a": "C=C(O)OCN=CCC(=O)OC", "tautomer_b": "COC(=O)CC=NCOC(C)=O", "delta_h_a_to_b_ev": -1.141, "delta_g_a_to_b_ev": -1.173}
{"tautomer_a": "COC(=O)C=CNCOC(C)=O", "tautomer_b": "COC(=O)CC=NCOC(C)=O", "delta_h_a_to_b_ev": 0.320, "delta_g_a_to_b_ev": 0.305}
{"tautomer_a": "C=C(O)OCNC=CC(=O)OC", "tautomer_b": "COC(=O)CC=NCOC(C)=O", "delta_h_a_to_b_ev": -0.951, "delta_g_a_to_b_ev": -0.989}
{"tautomer_a": "COC(=O)C=CNCS", "tautomer_b": "COC(=O)CC=NCS", "delta_h_a_to_b_ev": 0.131, "delta_g_a_to_b_ev": 0.115}